Isomers, calculated (isolated molecules, 298.15 K):

**C9H11N3O3 (±0.7 kcal/mol)**

isomer,ΔH relative to the lowest isomer listed (kcal/mol)
NCCC(=O)Nc1cccc([N+](=O)[O-])c1,0.0
CC(=O)Nc1cccc(NC[N+](=O)[O-])c1,0.3
NCCNC(=O)c1cccc([N+](=O)[O-])c1,2.8
NCc1cccc(C(=O)NC[N+](=O)[O-])c1,3.0
NCc1cccc(NC(=O)C[N+](=O)[O-])c1,6.0

**C8H10O2Si (±0.2 kcal/mol)**

isomer,ΔH relative to the lowest isomer listed (kcal/mol)
O=C[C@@H](/C=C/[SiH3])c1ccco1,0.0
O=C[C@@H](/C=C\[SiH3])c1ccco1,0.9

**C14H16O (±0.2 kcal/mol)**

isomer,ΔH relative to the lowest isomer listed (kcal/mol)
Cc1ccc([C@@H]2C=CCC[C@H]2C=O)cc1,0.0
Cc1ccc([C@@H]2C=CCC[C@@H]2C=O)cc1,1.4

**C6H13N3O (±0.2 kcal/mol)**

isomer,ΔH relative to the lowest isomer listed (kcal/mol)
CC(=O)N[C@@H]1N[C@@H]1N(C)C,0.0
CC(=O)N[C@@H]1N[C@H]1N(C)C,0.3

**C11H12O3S (±0.7 kcal/mol)**

isomer,ΔH relative to the lowest isomer listed (kcal/mol)
Cc1ccc(CC(=O)OC(=O)CS)cc1,0.0
COC(=O)CC(=O)SCc1ccccc1,5.3
COc1ccc(CC(=O)SCC=O)cc1,26.2
CS(=O)(=O)c1cccc(/C=C/CC=O)c1,36.4
C=C[C@@H](O/C=C/c1cccs1)C(=O)OC,50.1
O=C(C[C@@H]1CO1)SCOc1ccccc1,51.9
C=C[C@@H](OC(=O)C[C@H]1CO1)c1cccs1,54.7
CS(=O)(=O)CC=C=COc1ccccc1,65.9

**C10H18O3 (±0.2 kcal/mol)**

isomer,ΔH relative to the lowest isomer listed (kcal/mol)
CCO[C@@H]1CCCC[C@H]1C(=O)OC,0.0
CCO[C@@H]1CCCC[C@@H]1C(=O)OC,0.7

**C17H23N3O2S2 (±1 kcal/mol)**

isomer,ΔH relative to the lowest isomer listed (kcal/mol)
CC(C)(C)c1cc2c(nn1)[C@@H](NC(=O)[C@@]13CCS[C@@H]1OCS3)CC2,0.0
CC(=O)N(C)c1nocc1S[C@@H]1CCCc2sc(C(C)(C)C)nc21,7.5

**C6H10F2Si (±0.4 kcal/mol)**

isomer,ΔH relative to the lowest isomer listed (kcal/mol)
FC(F)[C@@H]1CCC=C1[SiH3],0.0
FC(F)C1=CCC[C@@H]1[SiH3],3.9
FC(F)[C@@H]1C[C@H]1/C=C/[SiH3],24.3